Conformers, computed (isolated molecules, atoms numbered as in the SMILES, hydrogens last, from a machine-learned potential, ±0.1 kcal/mol):

C=C[C@@H](OC/C=C\COC)[N+](=O)[O-]:

{"conformer": "1", "shape": "C1-C2-C3-O4 7°; C2-C3-O4-C5 -165°; C3-O4-C5-C6 69°; O4-C5-C6-C7 -111°; C6-C7-C8-O9 23°", "energy_above_the_lowest_kcal_per_mol": 0.00}
{"conformer": "2", "shape": "C1-C2-C3-O4 139°; C2-C3-O4-C5 -170°; C3-O4-C5-C6 74°; O4-C5-C6-C7 -101°; C6-C7-C8-O9 109°", "energy_above_the_lowest_kcal_per_mol": 0.87}
{"conformer": "3", "shape": "C1-C2-C3-O4 4°; C2-C3-O4-C5 -156°; C3-O4-C5-C6 -72°; O4-C5-C6-C7 105°; C6-C7-C8-O9 1°", "energy_above_the_lowest_kcal_per_mol": 1.98}
{"conformer": "4", "shape": "C1-C2-C3-O4 4°; C2-C3-O4-C5 -167°; C3-O4-C5-C6 64°; O4-C5-C6-C7 50°; C6-C7-C8-O9 150°", "energy_above_the_lowest_kcal_per_mol": 2.76}
{"conformer": "5", "shape": "C1-C2-C3-O4 136°; C2-C3-O4-C5 -173°; C3-O4-C5-C6 154°; O4-C5-C6-C7 -96°; C6-C7-C8-O9 43°", "energy_above_the_lowest_kcal_per_mol": 3.27}

O=C(O)[C@@H]1CC[C@H]1F:

{"conformer": "1", "shape": "O1-C2-O3-H9 0°; O1-C2-C4-C5 57°", "energy_above_the_lowest_kcal_per_mol": 0.00}
{"conformer": "2", "shape": "O1-C2-O3-H9 -1°; O1-C2-C4-C5 -57°", "energy_above_the_lowest_kcal_per_mol": 1.51}
{"conformer": "3", "shape": "O1-C2-O3-H9 1°; O1-C2-C4-C5 13°", "energy_above_the_lowest_kcal_per_mol": 2.53}
{"conformer": "4", "shape": "O1-C2-O3-H9 178°; O1-C2-C4-C5 -11°", "energy_above_the_lowest_kcal_per_mol": 4.02}
{"conformer": "5", "shape": "O1-C2-O3-H9 180°; O1-C2-C4-C5 89°", "energy_above_the_lowest_kcal_per_mol": 7.16}

15
O=C(O)[C@@H]1CC[C@H]1F conformer 1, 0.00 kcal/mol
O 1.846 0.316 1.427
C 0.656 0.487 1.490
O 0.041 0.935 2.601
C -0.296 0.216 0.369
C -0.301 -1.221 -0.222
C -0.456 -0.593 -1.627
C 0.126 0.683 -1.029
F -0.403 1.878 -1.456
H 0.733 1.069 3.261
H -1.301 0.557 0.600
H 0.673 -1.686 -0.091
H -1.083 -1.887 0.125
H -1.506 -0.440 -1.872
H 0.061 -1.049 -2.466
H 1.211 0.736 -1.111

15
O=C(O)[C@@H]1CC[C@H]1F conformer 2, 1.51 kcal/mol
O 1.436 -1.072 -2.034
C 1.379 -0.539 -0.957
O 2.403 0.164 -0.434
C 0.177 -0.565 -0.064
C -1.159 -0.028 -0.639
C -1.489 0.495 0.779
C 0.008 0.431 1.082
F 0.370 -0.008 2.333
H 3.121 0.114 -1.078
H 0.041 -1.580 0.310
H -0.985 0.781 -1.346
H -1.829 -0.755 -1.083
H -2.012 -0.261 1.361
H -1.989 1.454 0.878
H 0.525 1.370 0.892

15
O=C(O)[C@@H]1CC[C@H]1F conformer 3, 2.53 kcal/mol
O 1.050 -0.452 -1.888
C -0.022 -0.009 -1.567
O -1.093 -0.030 -2.386
C -0.365 0.570 -0.228
C 0.866 0.852 0.661
C 0.646 -0.514 1.353
C -0.765 -0.558 0.759
F -1.699 -0.080 1.660
H -0.805 -0.461 -3.201
H -1.121 1.342 -0.334
H 1.805 0.985 0.133
H 0.686 1.691 1.327
H 0.689 -0.556 2.437
H 1.276 -1.289 0.922
H -1.148 -1.491 0.351

15
O=C(O)[C@@H]1CC[C@H]1F conformer 4, 4.02 kcal/mol
O 2.004 1.637 -0.599
C 1.661 0.762 0.142
O 2.277 0.589 1.336
C 0.534 -0.194 -0.121
C -0.428 0.055 -1.296
C -1.585 -0.438 -0.388
C -0.689 -0.117 0.805
F -0.693 -0.993 1.872
H 1.860 -0.133 1.818
H 0.903 -1.221 -0.122
H -0.492 1.117 -1.518
H -0.241 -0.496 -2.211
H -1.717 -1.515 -0.470
H -2.547 0.061 -0.447
H -0.848 0.886 1.200

CS(=O)(=O)[C@@H](O)C(=O)OC[N+](=O)[O-]:

{"conformer": "1", "shape": "C1-S2-C5-O6 47°; S2-C5-O6-H18 99°; S2-C5-C7-O8 -109°; C5-C7-O9-C10 -179°; C7-O9-C10-N11 -80°; hydrogen bond O6-H···O8 2.11 Å", "energy_above_the_lowest_kcal_per_mol": 0.00}
{"conformer": "2", "shape": "C1-S2-C5-O6 -72°; S2-C5-O6-H18 -45°; S2-C5-C7-O8 -99°; C5-C7-O9-C10 -177°; C7-O9-C10-N11 78°; hydrogen bond O6-H···O4 2.22 Å", "energy_above_the_lowest_kcal_per_mol": 0.69}
{"conformer": "3", "shape": "C1-S2-C5-O6 -61°; S2-C5-O6-H18 113°; S2-C5-C7-O8 -111°; C5-C7-O9-C10 -176°; C7-O9-C10-N11 76°; hydrogen bond O6-H···O8 2.07 Å", "energy_above_the_lowest_kcal_per_mol": 1.49}
{"conformer": "4", "shape": "C1-S2-C5-O6 -42°; S2-C5-O6-H18 100°; S2-C5-C7-O8 -93°; C5-C7-O9-C10 -176°; C7-O9-C10-N11 -78°; hydrogen bond O6-H···O8 2.18 Å", "energy_above_the_lowest_kcal_per_mol": 1.51}
{"conformer": "5", "shape": "C1-S2-C5-O6 -160°; S2-C5-O6-H18 45°; S2-C5-C7-O8 86°; C5-C7-O9-C10 180°; C7-O9-C10-N11 -78°; hydrogen bond O6-H···O3 2.20 Å", "energy_above_the_lowest_kcal_per_mol": 2.02}

S=CCC1CC1:

{"conformer": "1", "shape": "S1-C2-C3-C4 119°; C2-C3-C4-C5 151°", "energy_above_the_lowest_kcal_per_mol": 0.00}
{"conformer": "2", "shape": "S1-C2-C3-C4 120°; C2-C3-C4-C5 -152°", "energy_above_the_lowest_kcal_per_mol": 0.12}
{"conformer": "3", "shape": "S1-C2-C3-C4 -107°; C2-C3-C4-C5 -24°", "energy_above_the_lowest_kcal_per_mol": 1.50}

14
S=CCC1CC1 conformer 1, 0.00 kcal/mol
S -0.439 -2.157 -2.750
C -0.736 -1.018 -1.645
C -0.315 -1.059 -0.210
C 0.600 0.099 0.109
C 0.635 0.650 1.504
C 0.009 1.450 0.393
H -1.262 -0.111 -1.941
H 0.161 -2.014 0.006
H -1.212 -0.973 0.413
H 1.539 0.092 -0.428
H -0.026 0.200 2.230
H 1.583 0.983 1.896
H 0.533 2.323 0.037
H -1.069 1.533 0.386

14
S=CCC1CC1 conformer 2, 0.12 kcal/mol
S 3.131 -0.699 0.555
C 2.046 0.056 -0.371
C 0.700 -0.473 -0.748
C -0.396 0.443 -0.254
C -1.747 -0.136 0.045
C -0.853 0.313 1.170
H 2.274 1.051 -0.753
H 0.648 -0.549 -1.839
H 0.574 -1.472 -0.331
H -0.383 1.443 -0.667
H -2.617 0.460 -0.180
H -1.874 -1.199 -0.100
H -0.377 -0.450 1.768
H -1.124 1.210 1.705

14
S=CCC1CC1 conformer 3, 1.50 kcal/mol
S 2.014 2.034 -0.756
C 0.511 1.681 -0.283
C 0.147 0.891 0.933
C -0.349 -0.510 0.616
C -0.955 -0.875 -0.710
C 0.404 -1.397 -0.328
H -0.327 2.024 -0.887
H 1.013 0.830 1.592
H -0.648 1.432 1.454
H -0.782 -1.005 1.474
H -1.784 -1.566 -0.710
H -0.998 -0.124 -1.484
H 1.258 -0.971 -0.835
H 0.496 -2.442 -0.077